**Bond dissociation enthalpies, computed (isolated molecules, 298.15 K, ±2 kJ/mol)**

CC(CC1CCC1)OC(=O)CC=O:

| bond | radicals formed | bond dissociation enthalpy (kJ/mol) |
| --- | --- | --- |
| C-C | methyl radical, [CH3] + O=CCC(=O)O[CH]CC1CCC1 | 378.1 |
| C-C | C[CH]OC(=O)CC=O + [CH2]C1CCC1 | 371.8 |
| C-C | [CH2]C(C)OC(=O)CC=O + [CH]1CCC1 | 382.9 |
| C-O | C[CH]CC1CCC1 + [O]C(=O)CC=O | 389.1 |
| C-O | CC([O])CC1CCC1 + O=[C]CC=O | 425.6 |
| C-C | CC(CC1CCC1)O[C]=O + [CH2]C=O | 350.2 |
| C-C | [CH2]C(=O)OC(C)CC1CCC1 + formyl radical, [CH]=O | 325.5 |
| C-H | [CH2]C(CC1CCC1)OC(=O)CC=O + hydrogen atom, [H] | 429.4 |
| C-H | C[C](CC1CCC1)OC(=O)CC=O + hydrogen atom, [H] | 417.2 |
| C-H | CC([CH]C1CCC1)OC(=O)CC=O + hydrogen atom, [H] | 413.3 |
| C-H | CC(C[C]1CCC1)OC(=O)CC=O + hydrogen atom, [H] | 411.3 |
| C-H | CC(CC1[CH]CC1)OC(=O)CC=O + hydrogen atom, [H] | 421.6 |
| C-H | CC(CC1C[CH]C1)OC(=O)CC=O + hydrogen atom, [H] | 417.9 |
| C-H | CC(CC1CCC1)OC(=O)[CH]C=O + hydrogen atom, [H] | 382.9 |
| C-H | CC(CC1CCC1)OC(=O)C[C]=O + hydrogen atom, [H] | 376.7 |

CC(CCC#N)OC(=O)CS:

| bond | radicals formed | bond dissociation enthalpy (kJ/mol) |
| --- | --- | --- |
| C-C | methyl radical, [CH3] + N#CCC[CH]OC(=O)CS | 382.7 |
| C-C | C[CH]OC(=O)CS + [CH2]CC#N | 380.4 |
| C-C | [CH2]C(C)OC(=O)CS + [CH2]C#N | 354.0 |
| C-C | [CH2]CC(C)OC(=O)CS + [C]#N | 507.3 |
| C-O | C[CH]CCC#N + [O]C(=O)CS | 382.6 |
| C-O | CC([O])CCC#N + O=[C]CS | 418.6 |
| C-C | CC(CCC#N)O[C]=O + [CH2]S | 357.5 |
| C-S | [CH2]C(=O)OC(C)CCC#N + sulfanyl radical, [SH] | 291.2 |
| C-H | [CH2]C(CCC#N)OC(=O)CS + hydrogen atom, [H] | 431.3 |
| C-H | C[C](CCC#N)OC(=O)CS + hydrogen atom, [H] | 418.3 |
| C-H | CC([CH]CC#N)OC(=O)CS + hydrogen atom, [H] | 421.5 |
| C-H | CC(C[CH]C#N)OC(=O)CS + hydrogen atom, [H] | 389.1 |
| C-H | CC(CCC#N)OC(=O)[CH]S + hydrogen atom, [H] | 357.4 |
| S-H | CC(CCC#N)OC(=O)C[S] + hydrogen atom, [H] | 366.8 |

CC(CCCO)OC(=O)COC(F)(F)F:

| bond | radicals formed | bond dissociation enthalpy (kJ/mol) |
| --- | --- | --- |
| C-C | methyl radical, [CH3] + O=C(COC(F)(F)F)O[CH]CCCO | 377.8 |
| C-C | C[CH]OC(=O)COC(F)(F)F + [CH2]CCO | 379.0 |
| C-C | [CH2]C(C)OC(=O)COC(F)(F)F + [CH2]CO | 383.1 |
| C-C | [CH2]CC(C)OC(=O)COC(F)(F)F + [CH2]O | 365.2 |
| C-O | [CH2]CCC(C)OC(=O)COC(F)(F)F + hydroxyl radical, [OH] | 396.3 |
| C-O | C[CH]CCCO + [O]C(=O)COC(F)(F)F | 394.9 |
| C-O | CC([O])CCCO + O=[C]COC(F)(F)F | 421.6 |
| C-C | CC(CCCO)O[C]=O + [CH2]OC(F)(F)F | 373.2 |
| C-O | [CH2]C(=O)OC(C)CCCO + [O]C(F)(F)F | 380.0 |
| C-O | CC(CCCO)OC(=O)C[O] + F[C](F)F | 434.5 |
| C-F | CC(CCCO)OC(=O)CO[C](F)F + fluorine atom, [F] | 530.1 |
| C-H | [CH2]C(CCCO)OC(=O)COC(F)(F)F + hydrogen atom, [H] | 431.2 |
| C-H | C[C](CCCO)OC(=O)COC(F)(F)F + hydrogen atom, [H] | 413.2 |
| C-H | CC([CH]CCO)OC(=O)COC(F)(F)F + hydrogen atom, [H] | 416.6 |
| C-H | CC(C[CH]CO)OC(=O)COC(F)(F)F + hydrogen atom, [H] | 405.9 |
| C-H | CC(CC[CH]O)OC(=O)COC(F)(F)F + hydrogen atom, [H] | 398.5 |
| O-H | CC(CCC[O])OC(=O)COC(F)(F)F + hydrogen atom, [H] | 438.2 |
| C-H | CC(CCCO)OC(=O)[CH]OC(F)(F)F + hydrogen atom, [H] | 394.9 |

CC(CCCl)OC(=O)CC(F)(F)F:

| bond | radicals formed | bond dissociation enthalpy (kJ/mol) |
| --- | --- | --- |
| C-C | methyl radical, [CH3] + O=C(CC(F)(F)F)O[CH]CCCl | 382.3 |
| C-C | C[CH]OC(=O)CC(F)(F)F + [CH2]CCl | 375.5 |
| C-C | [CH2]C(C)OC(=O)CC(F)(F)F + [CH2]Cl | 377.0 |
| C-Cl | [CH2]CC(C)OC(=O)CC(F)(F)F + chlorine atom, [Cl] | 357.0 |
| C-O | C[CH]CCCl + [O]C(=O)CC(F)(F)F | 391.8 |
| C-O | CC([O])CCCl + O=[C]CC(F)(F)F | 422.5 |
| C-C | CC(CCCl)O[C]=O + [CH2]C(F)(F)F | 385.8 |
| C-C | [CH2]C(=O)OC(C)CCCl + F[C](F)F | 392.3 |
| C-F | CC(CCCl)OC(=O)C[C](F)F + fluorine atom, [F] | 529.8 |
| C-H | [CH2]C(CCCl)OC(=O)CC(F)(F)F + hydrogen atom, [H] | 431.1 |
| C-H | C[C](CCCl)OC(=O)CC(F)(F)F + hydrogen atom, [H] | 421.4 |
| C-H | CC([CH]CCl)OC(=O)CC(F)(F)F + hydrogen atom, [H] | 418.9 |
| C-H | CC(C[CH]Cl)OC(=O)CC(F)(F)F + hydrogen atom, [H] | 410.4 |
| C-H | CC(CCCl)OC(=O)[CH]C(F)(F)F + hydrogen atom, [H] | 420.3 |